## Computed bond lengths and angles (isolated molecules, atoms numbered as in the SMILES, hydrogens last)

### O=S(=O)(c1nccnn1)c1nc(O)cnc1CO

bond: length (Å)
O1=S2: 1.424
S2=O3: 1.434
S2-C4: 1.800
C4:N5: 1.330
N5:C6: 1.323
C6:C7: 1.396
C7:N8: 1.327
N8:N9: 1.334
S2-C10: 1.787
C10:N11: 1.333
N11:C12: 1.312
C12-O13: 1.340
C12:C14: 1.403
C14:N15: 1.318
N15:C16: 1.347
C16-C17: 1.512
C17-O18: 1.414
N9:C4: 1.321
C16:C10: 1.391
C6-H19: 1.082
C7-H20: 1.080
O13-H21: 0.965
C14-H22: 1.081
C17-H23: 1.087
C17-H24: 1.092
O18-H25: 0.962

angle: value (degrees)
O1-S2-O3: 120.7
O1-S2-C4: 107.3
O1-S2-C10: 109.2
O3-S2-C4: 107.9
O3-S2-C10: 108.1
C4-S2-C10: 102.1
S2-C4-N5: 116.2
S2-C4-N9: 114.8
N5-C4-N9: 128.9
C4-N5-C6: 113.3
N5-C6-C7: 120.6
C6-C7-N8: 122.1
C7-N8-N9: 117.7
N8-N9-C4: 117.4

### O=S(=O)(c1ncco1)[C@@H]1CC[C@H](COc2cncnc2)CC1

bond: length (Å)
O1=S2: 1.432
S2=O3: 1.430
S2-C4: 1.781
C4:N5: 1.290
N5:C6: 1.391
C6:C7: 1.351
C7:O8: 1.365
S2-C9: 1.785
C9-C10: 1.532
C10-C11: 1.525
C11-C12: 1.526
C12-C13: 1.512
C13-O14: 1.425
O14-C15: 1.352
C15:C16: 1.396
C16:N17: 1.326
N17:C18: 1.338
C18:N19: 1.326
N19:C20: 1.339
C12-C21: 1.527
C21-C22: 1.526
O8:C4: 1.344
C22-C9: 1.529
C20:C15: 1.389
C6-H23: 1.074
C7-H24: 1.073
C9-H25: 1.092
C10-H26: 1.089
C10-H27: 1.093
C11-H28: 1.093
C11-H29: 1.089
C12-H30: 1.096
C13-H31: 1.094
C13-H32: 1.095
C16-H33: 1.083
C18-H34: 1.081
C20-H35: 1.081
C21-H36: 1.091
C21-H37: 1.092
C22-H38: 1.093
C22-H39: 1.091

angle: value (degrees)
O1-S2-O3: 119.9
O1-S2-C4: 106.3
O1-S2-C9: 111.9
O3-S2-C4: 107.3
O3-S2-C9: 108.7
C4-S2-C9: 100.8
S2-C4-N5: 127.3
S2-C4-O8: 117.1
N5-C4-O8: 115.5
C4-N5-C6: 103.6
N5-C6-C7: 108.9
C6-C7-O8: 108.3
C7-O8-C4: 103.7
S2-C9-C10: 109.5

### O=S(=O)(c1ncco1)C1CCCCC1

bond: length (Å)
O1=S2: 1.431
S2=O3: 1.430
S2-C4: 1.779
C4:N5: 1.290
N5:C6: 1.391
C6:C7: 1.350
C7:O8: 1.366
S2-C9: 1.778
C9-C10: 1.531
C10-C11: 1.526
C11-C12: 1.524
C12-C13: 1.525
C13-C14: 1.527
O8:C4: 1.344
C14-C9: 1.525
C6-H15: 1.074
C7-H16: 1.073
C9-H17: 1.093
C10-H18: 1.093
C10-H19: 1.089
C11-H20: 1.094
C11-H21: 1.090
C12-H22: 1.094
C12-H23: 1.090
C13-H24: 1.090
C13-H25: 1.094
C14-H26: 1.090
C14-H27: 1.092

angle: value (degrees)
O1-S2-O3: 120.1
O1-S2-C4: 106.9
O1-S2-C9: 109.2
O3-S2-C4: 106.9
O3-S2-C9: 110.3
C4-S2-C9: 101.8
S2-C4-N5: 127.2
S2-C4-O8: 117.2
N5-C4-O8: 115.5
C4-N5-C6: 103.6
N5-C6-C7: 108.9
C6-C7-O8: 108.2
C7-O8-C4: 103.7
S2-C9-C10: 107.5

### O=S(=O)(c1ncco1)C1CCCOCCC1

bond: length (Å)
O1=S2: 1.431
S2=O3: 1.431
S2-C4: 1.781
C4:N5: 1.290
N5:C6: 1.391
C6:C7: 1.351
C7:O8: 1.365
S2-C9: 1.781
C9-C10: 1.538
C10-C11: 1.525
C11-C12: 1.519
C12-O13: 1.415
O13-C14: 1.420
C14-C15: 1.518
C15-C16: 1.528
O8:C4: 1.345
C16-C9: 1.536
C6-H17: 1.074
C7-H18: 1.073
C9-H19: 1.089
C10-H20: 1.090
C10-H21: 1.093
C11-H22: 1.092
C11-H23: 1.091
C12-H24: 1.090
C12-H25: 1.096
C14-H26: 1.092
C14-H27: 1.094
C15-H28: 1.092
C15-H29: 1.093
C16-H30: 1.091
C16-H31: 1.091

angle: value (degrees)
O1-S2-O3: 120.0
O1-S2-C4: 107.2
O1-S2-C9: 109.4
O3-S2-C4: 106.6
O3-S2-C9: 110.6
C4-S2-C9: 101.2
S2-C4-N5: 127.0
S2-C4-O8: 117.4
N5-C4-O8: 115.5
C4-N5-C6: 103.6
N5-C6-C7: 108.9
C6-C7-O8: 108.2
C7-O8-C4: 103.7
S2-C9-C10: 105.4

### O=S(=O)(c1ncco1)c1c[nH]cc1Cl

bond: length (Å)
O1=S2: 1.424
S2=O3: 1.429
S2-C4: 1.776
C4:N5: 1.290
N5:C6: 1.389
C6:C7: 1.352
C7:O8: 1.364
S2-C9: 1.722
C9:C10: 1.376
C10:N11: 1.355
N11:C12: 1.375
C12:C13: 1.367
C13-Cl14: 1.706
O8:C4: 1.345
C13:C9: 1.423
C6-H15: 1.074
C7-H16: 1.073
C10-H17: 1.074
N11-H18: 1.003
C12-H19: 1.074

angle: value (degrees)
O1-S2-O3: 121.0
O1-S2-C4: 106.1
O1-S2-C9: 110.9
O3-S2-C4: 108.0
O3-S2-C9: 107.6
C4-S2-C9: 101.4
S2-C4-N5: 127.0
S2-C4-O8: 117.4
N5-C4-O8: 115.6
C4-N5-C6: 103.5
N5-C6-C7: 109.0
C6-C7-O8: 108.3
C7-O8-C4: 103.7
S2-C9-C10: 123.5

### O=S(=O)(c1ncn[nH]1)c1cccc(/N=C/C2CCNCC2)c1NO

bond: length (Å)
O1=S2: 1.436
S2=O3: 1.422
S2-C4: 1.763
C4:N5: 1.318
N5:C6: 1.358
C6:N7: 1.326
N7:N8: 1.342
S2-C9: 1.769
C9:C10: 1.391
C10:C11: 1.390
C11:C12: 1.388
C12:C13: 1.396
C13-N14: 1.408
N14=C15: 1.273
C15-C16: 1.492
C16-C17: 1.522
C17-C18: 1.520
C18-N19: 1.458
N19-C20: 1.455
C20-C21: 1.521
C13:C22: 1.400
C22-N23: 1.427
N23-O24: 1.444
N8:C4: 1.342
C22:C9: 1.399
C21-C16: 1.535
C6-H25: 1.075
N8-H26: 1.015
C10-H27: 1.080
C11-H28: 1.080
C12-H29: 1.081
C15-H30: 1.096
C16-H31: 1.098
C17-H32: 1.091
C17-H33: 1.090
C18-H34: 1.089
C18-H35: 1.102
N19-H36: 1.010
C20-H37: 1.089
C20-H38: 1.102
C21-H39: 1.092
C21-H40: 1.092
N23-H41: 1.016
O24-H42: 0.968

angle: value (degrees)
O1-S2-O3: 120.6
O1-S2-C4: 106.3
O1-S2-C9: 109.1
O3-S2-C4: 108.1
O3-S2-C9: 108.4
C4-S2-C9: 102.9
S2-C4-N5: 126.8
S2-C4-N8: 122.1
N5-C4-N8: 111.1
C4-N5-C6: 101.7
N5-C6-N7: 115.3
C6-N7-N8: 102.3
N7-N8-C4: 109.6
S2-C9-C10: 117.0